Calculated geometry (isolated molecules, Å, at the energy minimum)

19
C6H12O
C 1.0006 0.2055 -0.5442
O -1.2463 -2.0962 0.6960
H 1.0668 0.4917 2.1648
C 0.8160 -0.5066 -1.8777
C 0.1393 0.8410 1.7087
C -0.2723 -1.3953 0.8193
H -0.0042 -0.0779 -2.4501
H -1.3893 1.5744 -0.5123
H -2.2902 0.4975 0.5643
H -1.7930 -0.0752 -1.0163
H 0.6027 -1.5670 -1.7374
H -0.6633 0.7387 2.4390
H 1.1698 1.2719 -0.7103
H 1.7185 -0.4272 -2.4812
C -0.1808 0.0628 0.4292
H 1.8999 -0.1737 -0.0499
H 0.2559 1.8996 1.4762
H 0.6611 -1.8068 1.2558
C -1.4912 0.5426 -0.1738
SMILES: CCC(C)(C)C=O